Computed conformers (isolated molecules, atoms numbered as in the SMILES, hydrogens last, ±0.004 eV)

**CSc1ccc2cc(C(C)C)oc2c1**

conformer: shape, energy above the lowest (eV)
1: C1-S2-C3-C4 51°; C7-C8-C9-C10 118°, 0.000
2: C1-S2-C3-C4 -82°; C7-C8-C9-C10 -118°, 0.008
3: C1-S2-C3-C4 -65°; C7-C8-C9-C10 -118°, 0.008
4: C1-S2-C3-C4 42°; C7-C8-C9-C10 -116°, 0.013
5: C1-S2-C3-C4 130°; C7-C8-C9-C10 -119°, 0.016

**O=C[C@]1(NS(=O)(=O)c2csc3cncnc23)CCCOCC1**

1: O1-C2-C3-N4 -146°; C2-C3-N4-S5 63°; C3-N4-S5-O6 -168°; N4-S5-C8-C9 -136°, 0.000
2: O1-C2-C3-N4 -19°; C2-C3-N4-S5 -57°; C3-N4-S5-O6 -155°; N4-S5-C8-C9 -139°; hydrogen bond N4-H···N15 2.25 Å, 0.031
3: O1-C2-C3-N4 -12°; C2-C3-N4-S5 167°; C3-N4-S5-O6 172°; N4-S5-C8-C9 131°, 0.040
4: O1-C2-C3-N4 -125°; C2-C3-N4-S5 -82°; C3-N4-S5-O6 171°; N4-S5-C8-C9 137°, 0.092
5: O1-C2-C3-N4 -69°; C2-C3-N4-S5 -35°; C3-N4-S5-O6 -29°; N4-S5-C8-C9 -137°; hydrogen bond N4-H···N15 2.27 Å, 0.109